Conformers (computed, isolated molecules, atoms numbered as in the SMILES, hydrogens last, ±0.1 kcal/mol)

CN(C)CC(C)(C)c1cncc(S(C)(=O)=O)c1

| conformer | shape | ΔE (kcal/mol) |
| --- | --- | --- |
| 1 | C1-N2-C4-C5 118°; N2-C4-C5-C6 -61°; C4-C5-C8-C9 103°; C11-C12-S13-C14 92° | 0.00 |
| 2 | C1-N2-C4-C5 -110°; N2-C4-C5-C6 179°; C4-C5-C8-C9 99°; C11-C12-S13-C14 88° | 0.03 |
| 3 | C1-N2-C4-C5 -125°; N2-C4-C5-C6 63°; C4-C5-C8-C9 85°; C11-C12-S13-C14 83° | 0.19 |
| 4 | C1-N2-C4-C5 -73°; N2-C4-C5-C6 -47°; C4-C5-C8-C9 55°; C11-C12-S13-C14 89° | 0.69 |
| 5 | C1-N2-C4-C5 -162°; N2-C4-C5-C6 49°; C4-C5-C8-C9 -56°; C11-C12-S13-C14 91° | 0.73 |

CS/C(CO)=N/O

| conformer | shape | ΔE (kcal/mol) |
| --- | --- | --- |
| 1 | C1-S2-C3-C4 178°; S2-C3-C4-O5 119°; C3-C4-O5-H13 60°; C3-N6-O7-H14 -179°; hydrogen bond O5-H···O7 2.09 Å | 0.00 |
| 2 | C1-S2-C3-C4 169°; S2-C3-C4-O5 -73°; C3-C4-O5-H13 54°; C3-N6-O7-H14 -180° | 2.81 |
| 3 | C1-S2-C3-C4 176°; S2-C3-C4-O5 129°; C3-C4-O5-H13 -63°; C3-N6-O7-H14 25°; hydrogen bond O7-H···O5 1.90 Å | 4.70 |

CC(C)(C)[C@@H](N)C(=O)NCCc1ccccc1

| conformer | shape | ΔE (kcal/mol) |
| --- | --- | --- |
| 1 | C1-C2-C5-N6 -62°; C2-C5-N6-H28 -54°; C2-C5-C7-O8 83°; C5-C7-N9-C10 -169°; C7-N9-C10-C11 64° | 0.00 |
| 2 | C1-C2-C5-N6 164°; C2-C5-N6-H28 -72°; C2-C5-C7-O8 42°; C5-C7-N9-C10 -171°; C7-N9-C10-C11 70° | 1.65 |
| 3 | C1-C2-C5-N6 65°; C2-C5-N6-H28 -163°; C2-C5-C7-O8 -83°; C5-C7-N9-C10 -174°; C7-N9-C10-C11 75° | 2.23 |
| 4 | C1-C2-C5-N6 -175°; C2-C5-N6-H28 -163°; C2-C5-C7-O8 -81°; C5-C7-N9-C10 -178°; C7-N9-C10-C11 -82° | 2.52 |

COC(CNC(C)=O)(OC)C(F)(F)F

| conformer | shape | ΔE (kcal/mol) |
| --- | --- | --- |
| 1 | C1-O2-C3-C4 180°; O2-C3-C4-N5 168°; C3-C4-N5-C6 -114°; C4-N5-C6-C7 -179°; O2-C3-O9-C10 -57° | 0.00 |
| 2 | C1-O2-C3-C4 -52°; O2-C3-C4-N5 87°; C3-C4-N5-C6 -121°; C4-N5-C6-C7 -179°; O2-C3-O9-C10 53° | 0.79 |
| 3 | C1-O2-C3-C4 -177°; O2-C3-C4-N5 59°; C3-C4-N5-C6 104°; C4-N5-C6-C7 -172°; O2-C3-O9-C10 -179° | 1.49 |
| 4 | C1-O2-C3-C4 -56°; O2-C3-C4-N5 -178°; C3-C4-N5-C6 121°; C4-N5-C6-C7 -172°; O2-C3-O9-C10 56° | 2.29 |

OB(O)C(=S)Cc1ccncc1

| conformer | shape | ΔE (kcal/mol) |
| --- | --- | --- |
| 1 | H13-O1-B2-O3 178°; O1-B2-O3-H14 0°; O1-B2-C4-S5 6°; B2-C4-C6-C7 81°; C4-C6-C7-C8 -95° | 0.00 |
| 2 | H13-O1-B2-O3 -178°; O1-B2-O3-H14 174°; O1-B2-C4-S5 -12°; B2-C4-C6-C7 61°; C4-C6-C7-C8 56° | 3.20 |
| 3 | H13-O1-B2-O3 -2°; O1-B2-O3-H14 -178°; O1-B2-C4-S5 -71°; B2-C4-C6-C7 70°; C4-C6-C7-C8 72° | 4.61 |

NCC(=O)/C=C/c1ccc(C(F)(F)F)cc1

| conformer | shape | ΔE (kcal/mol) |
| --- | --- | --- |
| 1 | H17-N1-C2-C3 55°; N1-C2-C3-O4 -2°; C2-C3-C5-C6 179°; C5-C6-C7-C8 -4°; C9-C10-C11-F12 21° | 0.00 |
| 2 | H17-N1-C2-C3 -57°; N1-C2-C3-O4 1°; C2-C3-C5-C6 1°; C5-C6-C7-C8 6°; C9-C10-C11-F12 101° | 0.31 |
| 3 | H17-N1-C2-C3 23°; N1-C2-C3-O4 -10°; C2-C3-C5-C6 -179°; C5-C6-C7-C8 -167°; C9-C10-C11-F12 -21° | 0.64 |
| 4 | H17-N1-C2-C3 -22°; N1-C2-C3-O4 12°; C2-C3-C5-C6 -1°; C5-C6-C7-C8 -6°; C9-C10-C11-F12 137° | 1.15 |
| 5 | H17-N1-C2-C3 -167°; N1-C2-C3-O4 -140°; C2-C3-C5-C6 -180°; C5-C6-C7-C8 -180°; C9-C10-C11-F12 -20° | 1.39 |